Calculated positions (Å), relaxed molecules. Atoms in the order of the SMILES, hydrogens last

## COc1ccc(-c2ccnc(C3CC3)n2)cc1

Aromatic bonds: C3:C4, C3:C17, C4:C5, C5:C6, C6:C16, C7:C8, C7:N15, C8:C9, C9:N10, N10:C11, C11:N15, C16:C17

Angles: C1–O2–C3 117°, O2–C3–C4 116°, O2–C3–C17 124°, C4–C3–C17 120°, C3–C4–C5 120°, C4–C5–C6 121°, C5–C6–C7 122°, C5–C6–C16 118°, C7–C6–C16 120°, C6–C7–C8 123°, C6–C7–N15 117°, C8–C7–N15 120°, C7–C8–C9 117°, C8–C9–N10 123°, C9–N10–C11 115°, N10–C11–C12 117°, N10–C11–N15 126°, C12–C11–N15 117°, C11–C12–C13 119°, C11–C12–C14 119°, C13–C12–C14 59°, C12–C13–C14 60°, C12–C14–C13 60°, C7–N15–C11 118°, C6–C16–C17 121°, C3–C17–C16 119°

atom x y z
C1 2.264 4.630 -1.371
O2 1.571 4.444 -0.150
C3 1.077 3.205 0.095
C4 0.370 3.058 1.290
C5 -0.172 1.832 1.627
C6 -0.027 0.722 0.786
C7 -0.595 -0.596 1.130
C8 -1.075 -0.903 2.406
C9 -1.586 -2.173 2.600
N10 -1.634 -3.095 1.637
C11 -1.145 -2.714 0.451
C12 -1.181 -3.718 -0.630
C13 -1.384 -3.255 -2.052
C14 -0.047 -3.761 -1.627
N15 -0.631 -1.516 0.160
C16 0.674 0.888 -0.406
C17 1.228 2.113 -0.758
H18 3.148 3.994 -1.423
H19 1.615 4.424 -2.225
H20 2.566 5.671 -1.387
H21 0.255 3.918 1.933
H22 -0.728 1.750 2.549
H23 -1.039 -0.197 3.220
H24 -1.971 -2.471 3.566
H25 -1.627 -4.656 -0.339
H26 -1.993 -3.878 -2.688
H27 -1.486 -2.188 -2.190
H28 0.267 -4.735 -1.967
H29 0.735 -3.031 -1.484
H30 0.784 0.038 -1.065
H31 1.769 2.201 -1.687

## COCCC(=O)N(C)CC(=O)O

Double bonds: C5=O6, C10=O11

Angles: C1–O2–C3 112°, O2–C3–C4 107°, C3–C4–C5 110°, C4–C5–O6 120°, C4–C5–N7 119°, O6–C5–N7 121°, C5–N7–C8 126°, C5–N7–C9 118°, C8–N7–C9 116°, N7–C9–C10 112°, C9–C10–O11 123°, C9–C10–O12 115°, O11–C10–O12 123°

atom x y z
C1 3.611 -0.482 -1.204
O2 2.578 0.082 -0.428
C3 1.762 0.938 -1.197
C4 0.558 1.284 -0.353
C5 -0.342 0.075 -0.202
O6 -0.399 -0.778 -1.092
N7 -1.090 -0.048 0.914
C8 -1.298 0.989 1.910
C9 -1.828 -1.289 1.111
C10 -3.155 -1.304 0.358
O11 -4.219 -1.340 0.915
O12 -3.042 -1.265 -0.971
H13 4.210 -1.103 -0.546
H14 3.201 -1.096 -2.011
H15 4.246 0.296 -1.640
H16 2.312 1.847 -1.461
H17 1.445 0.438 -2.115
H18 0.900 1.651 0.612
H19 -0.016 2.078 -0.835
H20 -0.941 1.946 1.548
H21 -2.366 1.078 2.106
H22 -0.788 0.742 2.842
H23 -1.210 -2.119 0.771
H24 -2.043 -1.399 2.170
H25 -2.090 -1.221 -1.204